**Conformers (computed, isolated molecules, atoms numbered as in the SMILES, hydrogens last, ±0.4 kJ/mol)**

C=CC[C@H](C=C)N/C=C\c1ccc(C#N)cc1

conformer,shape,relative energy (kJ/mol)
1,C1-C2-C3-C4 109°; C2-C3-C4-C5 63°; C3-C4-C5-C6 116°; C3-C4-N7-C8 -173°; C4-N7-C8-C9 -160°,0.0
2,C1-C2-C3-C4 -114°; C2-C3-C4-C5 -179°; C3-C4-C5-C6 117°; C3-C4-N7-C8 -178°; C4-N7-C8-C9 160°,0.2
3,C1-C2-C3-C4 -101°; C2-C3-C4-C5 -171°; C3-C4-C5-C6 -142°; C3-C4-N7-C8 58°; C4-N7-C8-C9 -151°,4.0
4,C1-C2-C3-C4 -117°; C2-C3-C4-C5 -62°; C3-C4-C5-C6 120°; C3-C4-N7-C8 -173°; C4-N7-C8-C9 -156°,4.5
5,C1-C2-C3-C4 -113°; C2-C3-C4-C5 68°; C3-C4-C5-C6 -137°; C3-C4-N7-C8 -66°; C4-N7-C8-C9 152°,5.1

C=CC[C@H](C=C)N/C=C/c1ccc(C)cc1

conformer,shape,relative energy (kJ/mol)
1,C1-C2-C3-C4 112°; C2-C3-C4-C5 63°; C3-C4-C5-C6 104°; C3-C4-N7-C8 -171°; C4-N7-C8-C9 11°,0.0
2,C1-C2-C3-C4 116°; C2-C3-C4-C5 -71°; C3-C4-C5-C6 -138°; C3-C4-N7-C8 -71°; C4-N7-C8-C9 -12°,2.1
3,C1-C2-C3-C4 -129°; C2-C3-C4-C5 -173°; C3-C4-C5-C6 -122°; C3-C4-N7-C8 -165°; C4-N7-C8-C9 -153°,5.3
4,C1-C2-C3-C4 -119°; C2-C3-C4-C5 59°; C3-C4-C5-C6 117°; C3-C4-N7-C8 -85°; C4-N7-C8-C9 13°,5.4
5,C1-C2-C3-C4 -103°; C2-C3-C4-C5 73°; C3-C4-C5-C6 -121°; C3-C4-N7-C8 -162°; C4-N7-C8-C9 7°,5.9

C=CC[C@H](C=C)N/C=C/c1ccc(N)cc1

conformer,shape,relative energy (kJ/mol)
1,C1-C2-C3-C4 107°; C2-C3-C4-C5 62°; C3-C4-C5-C6 -134°; C3-C4-N7-C8 -70°; C4-N7-C8-C9 -15°,0.0
2,C1-C2-C3-C4 106°; C2-C3-C4-C5 63°; C3-C4-C5-C6 -133°; C3-C4-N7-C8 -69°; C4-N7-C8-C9 138°,0.1
3,C1-C2-C3-C4 111°; C2-C3-C4-C5 66°; C3-C4-C5-C6 -121°; C3-C4-N7-C8 -166°; C4-N7-C8-C9 -150°,0.8
4,C1-C2-C3-C4 107°; C2-C3-C4-C5 68°; C3-C4-C5-C6 13°; C3-C4-N7-C8 -68°; C4-N7-C8-C9 -16°,4.1
5,C1-C2-C3-C4 -109°; C2-C3-C4-C5 -57°; C3-C4-C5-C6 -115°; C3-C4-N7-C8 -164°; C4-N7-C8-C9 5°,4.9

C=CC[C@H](C=C)N/C=C\c1ccc(N)cc1

conformer,shape,relative energy (kJ/mol)
1,C1-C2-C3-C4 111°; C2-C3-C4-C5 66°; C3-C4-C5-C6 -119°; C3-C4-N7-C8 -166°; C4-N7-C8-C9 -154°,0.0
2,C1-C2-C3-C4 -113°; C2-C3-C4-C5 -176°; C3-C4-C5-C6 117°; C3-C4-N7-C8 -173°; C4-N7-C8-C9 151°,4.1
3,C1-C2-C3-C4 -126°; C2-C3-C4-C5 -176°; C3-C4-C5-C6 -116°; C3-C4-N7-C8 -170°; C4-N7-C8-C9 -157°,5.0
4,C1-C2-C3-C4 120°; C2-C3-C4-C5 -66°; C3-C4-C5-C6 -135°; C3-C4-N7-C8 -68°; C4-N7-C8-C9 150°,6.1
5,C1-C2-C3-C4 -111°; C2-C3-C4-C5 70°; C3-C4-C5-C6 -135°; C3-C4-N7-C8 -62°; C4-N7-C8-C9 143°,6.3

C=CC[C@H](C=C)N/C=C/c1cccs1

conformer,shape,relative energy (kJ/mol)
1,C1-C2-C3-C4 112°; C2-C3-C4-C5 65°; C3-C4-C5-C6 -120°; C3-C4-N7-C8 -167°; C4-N7-C8-C9 -157°,0.0
2,C1-C2-C3-C4 -116°; C2-C3-C4-C5 -178°; C3-C4-C5-C6 117°; C3-C4-N7-C8 -173°; C4-N7-C8-C9 151°,3.2
3,C1-C2-C3-C4 106°; C2-C3-C4-C5 64°; C3-C4-C5-C6 -133°; C3-C4-N7-C8 -70°; C4-N7-C8-C9 141°,3.5
4,C1-C2-C3-C4 -120°; C2-C3-C4-C5 62°; C3-C4-C5-C6 -141°; C3-C4-N7-C8 -68°; C4-N7-C8-C9 -14°,4.8
5,C1-C2-C3-C4 8°; C2-C3-C4-C5 -173°; C3-C4-C5-C6 108°; C3-C4-N7-C8 -156°; C4-N7-C8-C9 -15°,5.3

C=CC[C@H](C=C)N/C=C\c1cccs1

conformer,shape,relative energy (kJ/mol)
1,C1-C2-C3-C4 109°; C2-C3-C4-C5 64°; C3-C4-C5-C6 115°; C3-C4-N7-C8 -173°; C4-N7-C8-C9 -157°,0.0
2,C1-C2-C3-C4 -99°; C2-C3-C4-C5 -174°; C3-C4-C5-C6 2°; C3-C4-N7-C8 66°; C4-N7-C8-C9 -147°,0.0
3,C1-C2-C3-C4 -125°; C2-C3-C4-C5 -176°; C3-C4-C5-C6 -118°; C3-C4-N7-C8 -167°; C4-N7-C8-C9 -160°,1.0
4,C1-C2-C3-C4 -112°; C2-C3-C4-C5 70°; C3-C4-C5-C6 -124°; C3-C4-N7-C8 -158°; C4-N7-C8-C9 -159°,1.5
5,C1-C2-C3-C4 -111°; C2-C3-C4-C5 -56°; C3-C4-C5-C6 -116°; C3-C4-N7-C8 -165°; C4-N7-C8-C9 -156°,2.8